**Calculated conformers (isolated molecules, atoms numbered as in the SMILES, hydrogens last, from a machine-learned potential, ±0.1 kcal/mol)**

**CC(=O)Cc1ccc(-c2ccc(C)cc2)[nH]1**

conformer: shape | relative energy (kcal/mol)
- 1: C1-C2-C4-C5 -100°; C2-C4-C5-C6 130°; C7-C8-C9-C10 25° | 0.00
- 2: C1-C2-C4-C5 -100°; C2-C4-C5-C6 126°; C7-C8-C9-C10 157° | 0.00
- 3: C1-C2-C4-C5 139°; C2-C4-C5-C6 -139°; C7-C8-C9-C10 -158°; hydrogen bond N16-H···O3 2.17 Å | 0.01
- 4: C1-C2-C4-C5 -52°; C2-C4-C5-C6 -75°; C7-C8-C9-C10 -153° | 2.26

**CC(=O)Cc1ccc(-c2ccco2)[nH]1**

- 1: C1-C2-C4-C5 -97°; C2-C4-C5-C6 126°; C7-C8-C9-C10 -1° | 0.00
- 2: C1-C2-C4-C5 112°; C2-C4-C5-C6 -130°; C7-C8-C9-C10 -4° | 0.06
- 3: C1-C2-C4-C5 150°; C2-C4-C5-C6 -146°; C7-C8-C9-C10 -1°; hydrogen bond N14-H···O3 2.16 Å | 0.08
- 4: C1-C2-C4-C5 129°; C2-C4-C5-C6 -138°; C7-C8-C9-C10 -4°; hydrogen bond N14-H···O3 2.23 Å | 0.13
- 5: C1-C2-C4-C5 -98°; C2-C4-C5-C6 127°; C7-C8-C9-C10 179° | 0.62

**CC(=O)Cc1ccc(Br)[nH]1**

- 1: C1-C2-C4-C5 -150°; C2-C4-C5-C6 146°; hydrogen bond N10-H···O3 2.13 Å | 0.00
- 2: C1-C2-C4-C5 103°; C2-C4-C5-C6 -128° | 0.17
- 3: C1-C2-C4-C5 -53°; C2-C4-C5-C6 -77° | 2.44

**CC(=O)Cc1ccc(C#N)[nH]1**

- 1: C1-C2-C4-C5 -155°; C2-C4-C5-C6 150°; hydrogen bond N11-H···O3 2.09 Å | 0.00
- 2: C1-C2-C4-C5 -60°; C2-C4-C5-C6 -71° | 2.95

**CC(=O)Cc1ccc(C(C)=O)[nH]1**

- 1: C1-C2-C4-C5 149°; C2-C4-C5-C6 -145°; C7-C8-C9-C10 -2°; hydrogen bond N12-H···O3 2.20 Å | 0.00
- 2: C1-C2-C4-C5 132°; C2-C4-C5-C6 -136°; C7-C8-C9-C10 -1°; hydrogen bond N12-H···O3 2.27 Å | 0.08
- 3: C1-C2-C4-C5 113°; C2-C4-C5-C6 -130°; C7-C8-C9-C10 -1° | 0.13
- 4: C1-C2-C4-C5 -88°; C2-C4-C5-C6 121°; C7-C8-C9-C10 0° | 0.17

**CC(=O)Cc1ccc(C(F)F)[nH]1**

- 1: C1-C2-C4-C5 148°; C2-C4-C5-C6 -145°; C7-C8-C9-F10 -124°; hydrogen bond N12-H···O3 2.14 Å | 0.00
- 2: C1-C2-C4-C5 -150°; C2-C4-C5-C6 144°; C7-C8-C9-F10 -127°; hydrogen bond N12-H···O3 2.15 Å | 0.00
- 3: C1-C2-C4-C5 -116°; C2-C4-C5-C6 131°; C7-C8-C9-F10 -126°; hydrogen bond N12-H···O3 2.29 Å | 0.19
- 4: C1-C2-C4-C5 107°; C2-C4-C5-C6 -129°; C7-C8-C9-F10 -123° | 0.22
- 5: C1-C2-C4-C5 -56°; C2-C4-C5-C6 -75°; C7-C8-C9-F10 -124° | 2.09